Computed isomers (gas phase, 298.15 K, from a machine-learned potential, ±0.8 kJ/mol)

C7H12N2

| isomer | relative enthalpy (kJ/mol) |
| --- | --- |
| C=CC/C=C/C=N\CN | 13 |
| C=CC/C=C\C=N\CN | 8 |
| C=CC/C=C\C=N/CN | 22 |
| C=CC/C=C/C=N/CN | 0 |

C5H4ClNS

| isomer | relative enthalpy (kJ/mol) |
| --- | --- |
| C=Cc1nc(Cl)cs1 | 51 |
| Sc1ccc(Cl)cn1 | 0 |
| Sc1cnccc1Cl | 8 |

C8H16O2

| isomer | relative enthalpy (kJ/mol) |
| --- | --- |
| CO[C@@H]1CCCC[C@H]1OC | 0 |
| CO[C@H]1CCCC[C@H]1OC | 1 |